# Isomers, computed (gas phase, 298.15 K)

## C10H7N3S2 (±0.7 kcal/mol)

isomer	enthalpy above the lowest of these (kcal/mol)
C(#C[C@H]1CCc2sccc21)c1nnns1	1.2
C#C[C@H](Sc1nccs1)c1cccnn1	0.0

## C15H19N3O3S (±0.3 kcal/mol)

isomer	enthalpy above the lowest of these (kcal/mol)
COc1cc([C@](C)(CS)[C@@H](O)c2ccccc2)nnc1NO	1.9
COc1cc([C@](C)(CS)[C@H](O)c2ccccc2)nnc1NO	0.0

## C14H23NO4 (±0.3 kcal/mol)

isomer	enthalpy above the lowest of these (kcal/mol)
CO[C@]1(OC(=O)C2CCCCC2)CCC[C@H]1C(N)=O	3.9
CO[C@]1(OC(=O)C2CCCCC2)CCC[C@@H]1C(N)=O	0.0

## C7H8F3N3O2 (±0.7 kcal/mol)

isomer	enthalpy above the lowest of these (kcal/mol)
NNc1cccc(NO)c1OC(F)(F)F	35.8
NNc1c(NO)cccc1OC(F)(F)F	34.2
CCc1cc(OC(F)(F)F)nc(NO)n1	0.0

## C14H20N2O2S (±0.3 kcal/mol)

isomer	enthalpy above the lowest of these (kcal/mol)
O=S(=O)(c1ccncc1)[C@H]1C[C@H]2CCCCC[C@@H]2N1	1.6
O=S(=O)(c1ccncc1)[C@H]1C[C@H]2CCCCC[C@H]2N1	1.1
O=S(=O)(c1ccncc1)[C@H]1C[C@@H]2CCCCC[C@H]2N1	0.3
O=S(=O)(c1ccncc1)[C@H]1C[C@@H]2CCCCC[C@@H]2N1	0.0

## C4H7NOS2 (±0.18 kcal/mol)

isomer	enthalpy above the lowest of these (kcal/mol)
C[S@](=O)[C@@H](C#N)CS	0.6
C[S@](=O)[C@H](C#N)CS	0.0

## C8H12BrF3O (±0.6 kcal/mol)

isomer	enthalpy above the lowest of these (kcal/mol)
FC(F)(F)O[C@H](Br)CCC1CCC1	16.4
CO[C@H]1CCC[C@@](Br)(C(F)(F)F)C1	0.0

## C5H9NO3 (±0.4 kcal/mol)

isomer	enthalpy above the lowest of these (kcal/mol)
C[C@H](O[N+](=O)[O-])C1CC1	121.3
C=C(C)CCO[N+](=O)[O-]	116.0
C=CC[C@H](C)O[N+](=O)[O-]	115.5
COCN(C=O)CC=O	34.2
CN(C=O)CCC(=O)O	0.0